# Conformers (calculated, gas phase, atoms numbered as in the SMILES, hydrogens last, ±0.4 kJ/mol)

## C#CC(=O)CC(=O)c1cccs1

conformer: shape | ΔE (kJ/mol)
1: C2-C3-C5-C6 -61°; C3-C5-C6-O7 110°; C5-C6-C8-C9 0° | 0.00
2: C2-C3-C5-C6 -71°; C3-C5-C6-O7 -4°; C5-C6-C8-C9 1° | 5.05

## CC(=O)NCCCCBr

1: C1-C2-N4-C5 179°; C2-N4-C5-C6 -97°; N4-C5-C6-C7 65°; C5-C6-C7-C8 63°; C6-C7-C8-Br9 61° | 0.00
2: C1-C2-N4-C5 -179°; C2-N4-C5-C6 -102°; N4-C5-C6-C7 60°; C5-C6-C7-C8 65°; C6-C7-C8-Br9 174° | 4.62
3: C1-C2-N4-C5 178°; C2-N4-C5-C6 -97°; N4-C5-C6-C7 64°; C5-C6-C7-C8 179°; C6-C7-C8-Br9 67° | 4.62
4: C1-C2-N4-C5 -177°; C2-N4-C5-C6 -99°; N4-C5-C6-C7 64°; C5-C6-C7-C8 -179°; C6-C7-C8-Br9 -65° | 5.82
5: C1-C2-N4-C5 -178°; C2-N4-C5-C6 77°; N4-C5-C6-C7 63°; C5-C6-C7-C8 -179°; C6-C7-C8-Br9 179° | 6.97